## Effects of one substituent (calculated, isolated molecules, 298.15 K, from a machine-learned potential, ±0.03 eV)

### Addition of methanol to the carbonyl group with CO

substituent	molecule	product	reaction enthalpy (eV)
4-fluorophenyl	O=CC(CCO)Cc1ccc(F)cc1	COC(O)C(CCO)Cc1ccc(F)cc1	-0.626
hydroxy	O=CC(CO)CCO	COC(O)C(CO)CCO	-0.458
H	CC(C=O)CCO	COC(O)C(C)CCO	-0.586
cyclopropyl	O=CC(CCO)CC1CC1	COC(O)C(CCO)CC1CC1	-0.512
tert-butyl	CC(C)(C)CC(C=O)CCO	COC(O)C(CCO)CC(C)(C)C	-0.363

### Cleavage of the disulfide with hydrogen with [H][H]

substituent	molecule	product	reaction enthalpy (eV)
methylthio	CSCSSCOc1ccccc1	CSCS + SCOc1ccccc1	-0.129
H	CSSCOc1ccccc1	CS + SCOc1ccccc1	-0.158
hydroxymethyl	OCCSSCOc1ccccc1	OCCS + SCOc1ccccc1	-0.164
2-thienyl	c1ccc(OCSSCc2cccs2)cc1	SCOc1ccccc1 + SCc1cccs1	-0.034
phenoxy	c1ccc(OCSSCOc2ccccc2)cc1	SCOc1ccccc1 + SCOc1ccccc1	-0.174

### Proton affinity

substituent	molecule	product	proton affinity (eV)
mercapto	O=C(OCCc1ccccc1)c1cccc(S)c1	[OH+]=C(OCCc1ccccc1)c1cccc(S)c1	9.091
hydroxy	O=C(OCCc1ccccc1)c1cccc(O)c1	Oc1cccc(C(=[OH+])OCCc2ccccc2)c1	9.048
bromo	O=C(OCCc1ccccc1)c1cccc(Br)c1	[OH+]=C(OCCc1ccccc1)c1cccc(Br)c1	9.010
methyl	Cc1cccc(C(=O)OCCc2ccccc2)c1	Cc1cccc(C(=[OH+])OCCc2ccccc2)c1	9.203
H	O=C(OCCc1ccccc1)c1ccccc1	[OH+]=C(OCCc1ccccc1)c1ccccc1	9.143